Molecules in contact, computed (gas phase, best geometry found, against the relaxed molecules far apart, from a machine-learned potential, ±0.004 eV)

| pair | energy gained on contact (eV) | closest contact |
| --- | --- | --- |
| CC(=O)C#N with chloromethane (CCl) | 0.194 | O···H 2.59 Å |
| FCCF with ethanol (CCO) | 0.220 | F···H 2.06 Å |
| ClN1CC1 with acetaldehyde (CC=O) | 0.246 | H···O 2.58 Å |
| hydronium ([OH3+]) with cyclohexane (C1CCCCC1) | 0.397 | H···H 1.48 Å |

13
CC(=O)C#N and CCl, energy gained on contact 0.194 eV
C -0.34 2.06 0.63
C -0.91 0.83 0.01
O -1.68 0.07 0.53
C -0.47 0.56 -1.38
N -0.13 0.34 -2.47
H 0.75 2.00 0.60
H -0.69 2.14 1.66
H -0.64 2.93 0.05
C 0.74 -2.30 0.00
Cl 1.70 -1.01 0.78
H 0.92 -2.26 -1.06
H 1.05 -3.25 0.42
H -0.31 -2.11 0.22

17
FCCF and CCO, energy gained on contact 0.220 eV
F -1.94 -0.40 0.54
C -2.02 -0.91 -0.76
C -2.07 0.21 -1.75
F -3.29 0.86 -1.67
H -1.12 -1.50 -0.93
H -2.91 -1.53 -0.81
H -1.28 0.93 -1.56
H -1.97 -0.19 -2.76
C 2.31 -0.17 1.72
C 1.90 0.76 0.61
O 0.73 0.31 -0.07
H 3.22 0.18 2.21
H 2.49 -1.17 1.33
H 1.53 -0.24 2.48
H 2.67 0.82 -0.15
H 1.74 1.77 1.00
H 0.01 0.25 0.57

15
ClN1CC1 and CC=O, energy gained on contact 0.246 eV
Cl -2.05 -0.26 1.99
N -0.70 0.20 0.97
C -0.10 1.47 1.41
C -0.98 1.44 0.22
H -0.49 1.90 2.32
H 0.97 1.50 1.27
H -0.54 1.44 -0.76
H -1.97 1.84 0.32
C 0.42 -1.72 -1.46
C 1.36 -0.88 -0.65
O 1.73 0.23 -0.97
H -0.42 -2.01 -0.83
H 0.93 -2.63 -1.77
H 0.07 -1.17 -2.33
H 1.74 -1.35 0.28